Computed proton affinities (isolated molecules, 298.15 K, ±0.5 kcal/mol):

CC(=O)OC1CCN(C(F)(F)F)C1

{"ion_formed": "CC(=O)OC1CC[NH+](C(F)(F)F)C1", "atom": "N", "proton_affinity_kcal_per_mol": 212.9}
{"ion_formed": "CC(=[OH+])OC1CCN(C(F)(F)F)C1", "atom": "O", "proton_affinity_kcal_per_mol": 195.2}
{"ion_formed": "CC(=O)[OH+]C1CCN(C(F)(F)F)C1", "atom": "O", "proton_affinity_kcal_per_mol": 179.9}

C=CCCN(C)C(=O)CP(C)C

{"ion_formed": "C=CCCN(C)C(=O)C[PH+](C)C", "atom": "P", "proton_affinity_kcal_per_mol": 235.7}
{"ion_formed": "C=CCCN(C)C(=[OH+])CP(C)C", "atom": "O", "proton_affinity_kcal_per_mol": 224.1}

CN(C)c1cc(Br)on1

{"ion_formed": "CN(C)c1cc(Br)o[nH+]1", "atom": "N", "proton_affinity_kcal_per_mol": 217.5}
{"ion_formed": "C[NH+](C)c1cc(Br)on1", "atom": "N", "proton_affinity_kcal_per_mol": 210.3}